# Geometry and vibrations, calculated (gas phase, Å, at the energy minimum)

## N[C@@H]1N[C@@](C(F)(F)F)(S(N)(=O)=O)C[C@H]2CCC[C@@H]21, C9H16F3N3O2S

34
N[C@@H]1N[C@@](C(F)(F)F)(S(N)(=O)=O)C[C@H]2CCC[C@@H]21 C9H16F3N3O2S
N -0.0936 -1.9045 -1.8108
C 0.0927 -1.6348 -0.3914
N -1.1483 -1.1717 0.2314
C -1.5511 0.2143 0.1806
C -2.3904 0.5447 -1.0767
F -1.5882 0.6752 -2.1493
F -3.2649 -0.4128 -1.3647
F -3.0561 1.6898 -0.9532
S -2.6524 0.3959 1.6430
N -1.6391 -0.0844 2.8367
O -3.7068 -0.5510 1.4667
O -2.9229 1.7743 1.8938
C -0.4006 1.2240 0.3257
C 0.8472 0.7681 -0.4053
C 2.1345 1.5241 -0.0834
C 3.2666 0.5228 -0.4243
C 2.5785 -0.8508 -0.6176
C 1.1956 -0.6577 -0.0094
H 0.6560 -2.4824 -2.1653
H -0.1215 -1.0560 -2.3608
H 0.3053 -2.6037 0.0645
H -1.9184 -1.7656 -0.0485
H -1.6964 -1.0729 3.0275
H -1.7673 0.5009 3.6492
H -0.7510 2.2010 -0.0048
H -0.1614 1.3048 1.3862
H 0.6881 0.8009 -1.4868
H 2.1502 1.7636 0.9821
H 2.2224 2.4618 -0.6295
H 3.9986 0.4833 0.3802
H 3.8012 0.8191 -1.3248
H 2.4793 -1.0704 -1.6820
H 3.1363 -1.6685 -0.1631
H 1.2777 -0.6814 1.0840

Vibrational wavenumbers, cm⁻¹: 53, 56, 72, 83, 106, 145, 156, 165, 213, 229, 249, 264, 274, 291, 296, 307, 330, 342, 382, 414, 435, 473, 502, 521, 549, 558, 573, 586, 622, 632, 643, 692, 744, 768, 800, 824, 833, 869, 898, 921, 928, 948, 972, 980, 1024, 1033, 1085, 1095, 1112, 1127, 1134, 1158, 1172, 1180, 1198, 1219, 1222, 1243, 1257, 1261, 1276, 1285, 1310, 1317, 1330, 1335, 1349, 1358, 1384, 1404, 1411, 1416, 1440, 1489, 1495, 1503, 1523, 1524, 1577, 1657, 3004, 3036, 3044, 3047, 3048, 3068, 3069, 3092, 3101, 3119, 3121, 3511, 3543, 3544, 3604, 3663
Zero-point energy: 719.0 kJ/mol
Entropy at 298.15 K (vibrations below 60 cm^-1 counted as 60): 547.9 J/(mol K)
Rotational constants (GHz): 0.620, 0.316, 0.283

## N[C@@H]1N[C@](C(F)(F)F)(S(N)(=O)=O)C[C@@H]2CCC[C@@H]21, C9H16F3N3O2S

34
N[C@@H]1N[C@](C(F)(F)F)(S(N)(=O)=O)C[C@@H]2CCC[C@@H]21 C9H16F3N3O2S
N -1.2465 -2.2871 1.5044
C -0.5948 -1.6504 0.3871
N 0.6821 -1.0314 0.8054
C 1.4280 -0.3058 -0.2004
C 2.1229 -1.2438 -1.2120
F 1.2167 -1.7669 -2.0555
F 3.0294 -0.6158 -1.9527
F 2.7173 -2.2716 -0.6094
S 2.7304 0.5812 0.7520
N 1.9158 1.4173 1.8863
O 3.4643 -0.4363 1.4270
O 3.3552 1.5457 -0.0882
C 0.5543 0.7230 -0.9186
C -0.8208 0.2018 -1.3477
C -1.7892 1.3689 -1.5433
C -2.2451 1.7447 -0.1185
C -1.9890 0.4917 0.7523
C -1.4925 -0.5892 -0.2220
H -1.3233 -1.6438 2.2816
H -0.7294 -3.0958 1.8218
H -0.4226 -2.4281 -0.3621
H 1.2833 -1.7332 1.2233
H 1.5227 2.2795 1.5413
H 1.2681 0.8454 2.4096
H 0.4024 1.5539 -0.2287
H 1.1005 1.1227 -1.7722
H -0.7240 -0.3985 -2.2498
H -2.6418 1.0265 -2.1307
H -1.3389 2.2057 -2.0776
H -3.2928 2.0374 -0.1064
H -1.6812 2.5981 0.2578
H -2.8819 0.1677 1.2825
H -1.2228 0.6963 1.5021
H -2.3569 -1.1100 -0.6387

Vibrational wavenumbers, cm⁻¹: 41, 69, 73, 92, 115, 151, 157, 167, 214, 235, 247, 264, 291, 295, 297, 311, 348, 363, 376, 424, 455, 458, 502, 511, 544, 559, 600, 620, 634, 650, 665, 688, 771, 792, 811, 838, 859, 875, 883, 910, 919, 944, 958, 997, 1037, 1046, 1047, 1069, 1085, 1098, 1124, 1170, 1183, 1195, 1210, 1218, 1224, 1240, 1248, 1254, 1266, 1291, 1298, 1307, 1329, 1333, 1352, 1358, 1381, 1401, 1409, 1429, 1436, 1481, 1496, 1504, 1514, 1526, 1591, 1663, 3032, 3046, 3050, 3058, 3062, 3066, 3092, 3100, 3103, 3117, 3121, 3506, 3510, 3537, 3596, 3658
Zero-point energy: 720.4 kJ/mol
Entropy at 298.15 K (vibrations below 60 cm^-1 counted as 60): 541.9 J/(mol K)
Rotational constants (GHz): 0.554, 0.342, 0.314

## C[C@@H](NC1CCCCCCC1)[C@H]1CCCCCCO1, C17H33NO

52
C[C@@H](NC1CCCCCCC1)[C@H]1CCCCCCO1 C17H33NO
C -1.7229 -2.9841 0.8842
C -0.7671 -1.8155 0.7092
N 0.1609 -2.1223 -0.3710
C 1.2930 -1.2173 -0.5738
C 1.0143 -0.0100 -1.5002
C 1.5335 1.3404 -0.9997
C 3.0474 1.5531 -0.9252
C 3.7905 0.6586 0.0788
C 4.4943 -0.5568 -0.5345
C 3.7093 -1.3532 -1.5718
C 2.4599 -2.0742 -1.0798
C -1.5107 -0.4734 0.5914
C -2.5614 -0.4316 -0.5058
C -3.1896 0.9417 -0.7526
C -4.0208 1.4843 0.4231
C -3.3251 2.5338 1.2994
C -1.8853 2.2403 1.7100
C -1.6805 0.9570 2.4988
O -2.1451 -0.2085 1.8422
H -2.4632 -2.7629 1.6508
H -2.2474 -3.1985 -0.0485
H -1.1670 -3.8755 1.1663
H -0.1633 -1.7290 1.6188
H -0.3295 -2.2967 -1.2396
H 1.5326 -0.8376 0.4215
H 1.4098 -0.2114 -2.4999
H -0.0647 0.0842 -1.6261
H 1.1208 1.5172 0.0003
H 1.1153 2.1206 -1.6410
H 3.2054 2.5969 -0.6484
H 3.4862 1.4401 -1.9204
H 4.5527 1.2507 0.5881
H 3.0985 0.3436 0.8608
H 4.8121 -1.2266 0.2691
H 5.4098 -0.2048 -1.0172
H 3.4546 -0.7011 -2.4096
H 4.3803 -2.1081 -1.9874
H 2.7220 -2.7836 -0.2920
H 2.0656 -2.6736 -1.9066
H -0.7601 0.2979 0.4037
H -2.1174 -0.7944 -1.4372
H -3.3546 -1.1340 -0.2401
H -3.8367 0.8492 -1.6263
H -2.4129 1.6606 -1.0335
H -4.9284 1.9473 0.0312
H -4.3407 0.6459 1.0400
H -3.3239 3.4859 0.7623
H -3.9284 2.6914 2.1972
H -1.2454 2.2353 0.8254
H -1.5194 3.0618 2.3320
H -0.6174 0.8475 2.7495
H -2.2400 0.9992 3.4340

Vibrational wavenumbers, cm⁻¹: 26, 45, 47, 84, 100, 138, 154, 160, 194, 198, 224, 228, 250, 255, 268, 280, 290, 311, 330, 337, 357, 378, 387, 420, 442, 469, 491, 509, 536, 544, 556, 583, 684, 748, 751, 780, 786, 815, 831, 832, 840, 851, 871, 879, 898, 931, 947, 965, 974, 989, 992, 1005, 1013, 1014, 1035, 1048, 1081, 1094, 1101, 1119, 1129, 1132, 1137, 1146, 1153, 1156, 1172, 1181, 1198, 1211, 1215, 1219, 1247, 1264, 1270, 1279, 1288, 1302, 1306, 1314, 1318, 1323, 1332, 1338, 1367, 1367, 1370, 1372, 1382, 1388, 1390, 1391, 1397, 1400, 1401, 1406, 1410, 1413, 1415, 1425, 1432, 1479, 1481, 1483, 1485, 1487, 1489, 1489, 1493, 1500, 1501, 1505, 1506, 1508, 1510, 1518, 1520, 2977, 2997, 3013, 3014, 3015, 3017, 3017, 3022, 3025, 3028, 3033, 3035, 3038, 3040, 3040, 3050, 3051, 3052, 3055, 3056, 3066, 3067, 3069, 3069, 3076, 3079, 3084, 3087, 3088, 3098, 3113, 3137, 3517
Zero-point energy: 1279.4 kJ/mol
Entropy at 298.15 K (vibrations below 60 cm^-1 counted as 60): 584.4 J/(mol K)
Rotational constants (GHz): 0.584, 0.219, 0.189

## NCC(=O)O/N=C/c1ccc(Cl)cc1, C9H9ClN2O2

23
NCC(=O)O/N=C/c1ccc(Cl)cc1 C9H9ClN2O2
N 2.0599 -4.6623 1.8600
C 2.2440 -3.3419 1.3057
C 0.9575 -2.5777 1.0491
O -0.1479 -2.9705 1.2665
O 1.2750 -1.3551 0.5228
N 0.1354 -0.5704 0.2431
C 0.5162 0.5445 -0.2501
C -0.4706 1.5532 -0.6326
C -0.0262 2.7614 -1.1668
C -0.9296 3.7486 -1.5416
C -2.2860 3.5132 -1.3756
Cl -3.4222 4.7324 -1.8338
C -2.7518 2.3125 -0.8452
C -1.8438 1.3357 -0.4753
H 1.5436 -4.5990 2.7274
H 1.4814 -5.2142 1.2405
H 2.7873 -3.4060 0.3630
H 2.8621 -2.7405 1.9723
H 1.5720 0.7617 -0.3927
H 1.0346 2.9347 -1.2915
H -0.5908 4.6861 -1.9557
H -3.8134 2.1554 -0.7274
H -2.1867 0.3982 -0.0619

Vibrational wavenumbers, cm⁻¹: 24, 37, 51, 53, 86, 143, 162, 204, 220, 239, 276, 320, 379, 412, 416, 449, 521, 556, 567, 640, 695, 725, 728, 838, 851, 855, 916, 919, 951, 960, 980, 983, 997, 1035, 1119, 1123, 1144, 1173, 1191, 1195, 1239, 1310, 1331, 1373, 1388, 1397, 1433, 1472, 1532, 1610, 1646, 1670, 1682, 1845, 3063, 3107, 3124, 3183, 3204, 3216, 3218, 3514, 3590
Zero-point energy: 450.3 kJ/mol
Entropy at 298.15 K (vibrations below 60 cm^-1 counted as 60): 496.4 J/(mol K)
Rotational constants (GHz): 3.030, 0.173, 0.164